# Reaction enthalpies from bond strengths (calculated, gas phase, 298.15 K, bond dissociation enthalpies in kJ/mol, ±2 kJ/mol)

COCNC(=O)Cc1ccc(C)cc1 + S → Cc1ccc(CS)cc1 + COCNC=O
Broken: C-C in COCNC(=O)Cc1ccc(C)cc1 319.4, S-H in S 380.5
Formed: C-S in Cc1ccc(CS)cc1 260.0, C-H in COCNC=O 386.6
ΔH = 699.9 - 646.6 = 53.3 kJ/mol

Cc1cccc(C(=O)NCF)c1 + Cl → CCl + O=C(NCF)c1ccccc1
Broken: C-C in Cc1cccc(C(=O)NCF)c1 434.9, Cl-H in Cl 431.1
Formed: C-Cl in CCl 349.7, C-H in O=C(NCF)c1ccccc1 472.7
ΔH = 866.0 - 822.4 = 43.6 kJ/mol

CN(C)COCC(F)(F)F + S → FC(F)(F)CS + CN(C)CO
Broken: C-O in CN(C)COCC(F)(F)F 355.8, S-H in S 380.5
Formed: C-S in FC(F)(F)CS 315.7, O-H in CN(C)CO 438.5
ΔH = 736.3 - 754.2 = -17.9 kJ/mol